Reaction enthalpies from bond strengths, calculated (gas phase, 298.15 K, bond dissociation enthalpies in kJ/mol, from a machine-learned potential, ±2 kJ/mol):

C=CCNC(=O)C(N)C=C + Br → C=CC(N)Br + C=CCNC=O: ΔH 29 kJ/mol
  broken: C-C in C=CCNC(=O)C(N)C=C 282, Br-H in Br 365
  formed: C-Br in C=CC(N)Br 224, C-H in C=CCNC=O 394